## Computed conformers (isolated molecules, atoms numbered as in the SMILES, hydrogens last, machine-learned potential, ±0.1 kcal/mol)

### CN(C)c1cc(C(=O)O)cc(F)n1

conformer: shape | energy above the lowest (kcal/mol)
- 1: C1-N2-C4-C5 166°; C5-C6-C7-O8 -2°; C6-C7-O9-H21 180° | 0.00
- 2: C1-N2-C4-C5 167°; C5-C6-C7-O8 180°; C6-C7-O9-H21 -180° | 0.28
- 3: C1-N2-C4-C5 11°; C5-C6-C7-O8 23°; C6-C7-O9-H21 6° | 5.44
- 4: C1-N2-C4-C5 -167°; C5-C6-C7-O8 153°; C6-C7-O9-H21 -8° | 6.19

### CN(C)c1cc(C2CC2)cc(C(=O)O)n1

- 1: C1-N2-C4-C5 -14°; C5-C6-C7-C8 -143°; C10-C11-C12-O13 -1°; C11-C12-O14-H29 0°; hydrogen bond O14-H···N15 1.94 Å | 0.00
- 2: C1-N2-C4-C5 -167°; C5-C6-C7-C8 35°; C10-C11-C12-O13 0°; C11-C12-O14-H29 0°; hydrogen bond O14-H···N15 1.94 Å | 0.56
- 3: C1-N2-C4-C5 -14°; C5-C6-C7-C8 127°; C10-C11-C12-O13 -1°; C11-C12-O14-H29 0°; hydrogen bond O14-H···N15 1.95 Å | 2.05

### CN(C)c1cc(C2CC2)cc(F)n1

- 1: C1-N2-C4-C5 165°; C5-C6-C7-C8 143° | 0.00
- 2: C1-N2-C4-C5 -164°; C5-C6-C7-C8 -37° | 0.22
- 3: C1-N2-C4-C5 13°; C5-C6-C7-C8 -123° | 1.65

### CN(C)c1cc(CN)nc(CN)c1

- 1: C1-N2-C4-C5 -13°; C5-C6-C7-N8 -126°; C6-C7-N8-H23 -53°; N9-C10-C11-N12 54°; C10-C11-N12-H27 62° | 0.00
- 2: C1-N2-C4-C5 168°; C5-C6-C7-N8 128°; C6-C7-N8-H23 -62°; N9-C10-C11-N12 59°; C10-C11-N12-H27 60° | 0.13
- 3: C1-N2-C4-C5 -168°; C5-C6-C7-N8 129°; C6-C7-N8-H23 52°; N9-C10-C11-N12 -161°; C10-C11-N12-H27 -171° | 0.35
- 4: C1-N2-C4-C5 -168°; C5-C6-C7-N8 124°; C6-C7-N8-H23 53°; N9-C10-C11-N12 49°; C10-C11-N12-H27 -51° | 0.72
- 5: C1-N2-C4-C5 -13°; C5-C6-C7-N8 -126°; C6-C7-N8-H23 -167°; N9-C10-C11-N12 53°; C10-C11-N12-H27 -50° | 1.46